# Computed electron affinities of radicals (gas phase, 298.15 K, machine-learned potential, ±0.5 kcal/mol)

radical: anion | electron affinity (kcal/mol)
[O]N=Cc1cncs1: [O-]N=Cc1cncs1 | 54.5
[O]N=Cc1cnno1: [O-]N=Cc1cnno1 | 60.0
[O]N=Cc1cnoc1: [O-]N=Cc1cnoc1 | 50.2